Calculated electron affinities of radicals (isolated molecules, 298.15 K, machine-learned potential, ±0.02 eV):

radical: anion, electron affinity (eV)
- [NH]CCOC(=N)COc1ccccc1: N=C(COc1ccccc1)OCC[NH-], 1.303
- [O]CCC=CC(=O)CC=O: O=CCC(=O)C=CCC[O-], 2.562
- O=C[CH]C(=O)C=CCCO: O=C[CH-]C(=O)C=CCCO, 3.350